Isomers, computed (gas phase, 298.15 K)

**C11H13ClF3N3O5S (±1.4 kJ/mol)**

isomer	relative enthalpy (kJ/mol)
C[C@H]1[C@H](S(C)(=O)=O)O[C@H](O)N(C#N)[C@@]1(CC#N)O[C@H](Cl)C(F)(F)F	0
C[C@H]1[C@H](S(C)(=O)=O)O[C@@H](O)N(C#N)[C@@]1(CC#N)O[C@@H](Cl)C(F)(F)F	3
C[C@H]1[C@@H](S(C)(=O)=O)O[C@H](O)N(C#N)[C@]1(CC#N)O[C@@H](Cl)C(F)(F)F	8
C[C@H]1[C@@H](S(C)(=O)=O)O[C@H](O)N(C#N)[C@]1(CC#N)O[C@H](Cl)C(F)(F)F	10

**C4H3BrO (±0.7 kJ/mol)**

isomer	relative enthalpy (kJ/mol)
O=C=C/C=C\Br	0
O=C=C/C=C/Br	8

**C11H15NO2 (±3 kJ/mol)**

isomer	relative enthalpy (kJ/mol)
CC(=O)CC[C@H](CO)c1ccncc1	0
COCCO/C=C\c1ccc(N)cc1	117